# Calculated vibrations (gas phase, harmonic)

## CC(C)(C)[C@H](CCl)CCC(N)=O, C9H18ClNO

Vibrational wavenumbers, cm⁻¹: 17, 32, 52, 78, 101, 169, 216, 227, 249, 277, 285, 310, 321, 327, 345, 386, 387, 438, 449, 508, 517, 588, 622, 664, 678, 744, 809, 842, 884, 942, 954, 954, 962, 982, 1014, 1044, 1058, 1079, 1104, 1136, 1188, 1210, 1229, 1242, 1282, 1294, 1307, 1319, 1348, 1379, 1401, 1403, 1408, 1427, 1434, 1472, 1480, 1488, 1494, 1497, 1508, 1514, 1521, 1531, 1629, 1766, 3004, 3021, 3030, 3037, 3042, 3070, 3084, 3096, 3102, 3103, 3104, 3106, 3116, 3127, 3133, 3164, 3602, 3741
Zero-point energy: 166.1 kcal/mol
Entropy at 298.15 K (vibrations below 60 cm^-1 counted as 60): 498.1 J/(mol K)
Rotational constants (GHz): 0.973, 0.561, 0.423

## CCO[C@H](Cc1nnon1)O[C@H](C)CCC[C@@H]1NC[C@H]1B(O)O, C13H25BN4O5

Vibrational wavenumbers, cm⁻¹: 7, 14, 19, 24, 36, 41, 47, 67, 78, 94, 104, 116, 128, 150, 152, 185, 195, 216, 239, 249, 262, 272, 291, 313, 334, 350, 366, 386, 424, 460, 479, 510, 528, 573, 593, 663, 673, 700, 702, 716, 723, 747, 779, 786, 799, 820, 826, 838, 881, 897, 918, 924, 946, 959, 974, 988, 1005, 1020, 1025, 1039, 1044, 1051, 1052, 1068, 1075, 1090, 1099, 1109, 1119, 1130, 1140, 1146, 1163, 1171, 1185, 1192, 1204, 1220, 1225, 1234, 1262, 1280, 1298, 1303, 1313, 1322, 1335, 1342, 1351, 1358, 1372, 1391, 1398, 1405, 1407, 1417, 1417, 1423, 1426, 1434, 1458, 1462, 1482, 1486, 1487, 1493, 1502, 1506, 1509, 1511, 1535, 1536, 1600, 3013, 3017, 3024, 3026, 3033, 3034, 3034, 3041, 3046, 3048, 3049, 3067, 3077, 3084, 3090, 3093, 3110, 3124, 3126, 3130, 3136, 3150, 3511, 3676, 3847
Zero-point energy: 254.1 kcal/mol
Entropy at 298.15 K (vibrations below 60 cm^-1 counted as 60): 704.8 J/(mol K)
Rotational constants (GHz): 0.767, 0.065, 0.062

## CCO[C@H](Cc1nnon1)O[C@@H](C)CCC[C@H]1NC[C@H]1B(O)O, C13H25BN4O5

Vibrational wavenumbers, cm⁻¹: 12, 20, 26, 34, 35, 49, 54, 66, 75, 86, 102, 126, 133, 162, 179, 188, 209, 228, 243, 255, 276, 289, 303, 317, 354, 360, 375, 427, 430, 441, 443, 483, 492, 507, 560, 567, 619, 651, 662, 714, 720, 726, 764, 776, 786, 809, 828, 854, 870, 881, 924, 935, 942, 954, 955, 967, 986, 1011, 1017, 1021, 1037, 1052, 1056, 1069, 1083, 1087, 1094, 1105, 1105, 1129, 1145, 1152, 1161, 1170, 1174, 1187, 1191, 1229, 1236, 1246, 1256, 1270, 1305, 1308, 1311, 1320, 1331, 1355, 1373, 1382, 1389, 1393, 1395, 1399, 1409, 1415, 1417, 1422, 1425, 1457, 1458, 1472, 1475, 1484, 1487, 1492, 1493, 1504, 1509, 1510, 1527, 1536, 1610, 2983, 3001, 3019, 3023, 3025, 3029, 3034, 3039, 3044, 3050, 3050, 3063, 3070, 3082, 3087, 3087, 3100, 3124, 3129, 3129, 3136, 3147, 3507, 3865, 3868
Zero-point energy: 253.8 kcal/mol
Entropy at 298.15 K (vibrations below 60 cm^-1 counted as 60): 699.7 J/(mol K)
Rotational constants (GHz): 0.303, 0.165, 0.148

## C=C[C@H](N)OC/C=C\c1ccc(Cl)cc1, C12H14ClNO

Vibrational wavenumbers, cm⁻¹: 20, 32, 48, 68, 98, 121, 144, 197, 229, 279, 290, 298, 334, 355, 365, 389, 421, 432, 464, 529, 576, 599, 640, 695, 716, 732, 768, 820, 847, 858, 868, 899, 950, 970, 984, 996, 999, 1010, 1019, 1036, 1069, 1075, 1098, 1119, 1127, 1196, 1202, 1215, 1249, 1272, 1285, 1312, 1318, 1337, 1348, 1401, 1414, 1430, 1455, 1478, 1530, 1533, 1609, 1643, 1670, 1694, 1701, 2995, 3016, 3052, 3140, 3148, 3149, 3177, 3180, 3195, 3209, 3212, 3238, 3508, 3595
Zero-point energy: 148.2 kcal/mol
Entropy at 298.15 K (vibrations below 60 cm^-1 counted as 60): 514.7 J/(mol K)
Rotational constants (GHz): 0.831, 0.273, 0.220

## O=C1NC(=O)[C@H](B(O)O)[C@H]1CF, C5H7BFNO4

Vibrational wavenumbers, cm⁻¹: 35, 72, 100, 127, 147, 156, 249, 255, 362, 381, 420, 526, 541, 576, 613, 632, 640, 660, 680, 747, 769, 833, 884, 954, 973, 1033, 1041, 1096, 1108, 1158, 1170, 1198, 1237, 1259, 1328, 1352, 1372, 1379, 1397, 1420, 1458, 1514, 1782, 1840, 3030, 3064, 3078, 3139, 3624, 3712, 3850
Zero-point energy: 87.2 kcal/mol
Entropy at 298.15 K (vibrations below 60 cm^-1 counted as 60): 435.7 J/(mol K)
Rotational constants (GHz): 1.251, 0.765, 0.586